Enthalpies of isomers, calculated (isolated molecules, 298.15 K)

**C7H10F3NO (±0.9 kJ/mol)**

isomer: relative enthalpy (kJ/mol)
C=C[C@H](C)N/C=C\OC(F)(F)F: 0
C=C[C@H](C)N/C=C/OC(F)(F)F: 12

**C11H10O3S (±1 kJ/mol)**

C=C/C=C(\CC(=O)O)C(=O)c1cccs1: 0
C=C/C=C(/CC(=O)O)C(=O)c1cccs1: 7

**C10H13OPS (±2 kJ/mol)**

CP(C)c1cccc2c1C[C@H](O)S2: 0
CP(C)CC(=O)/C=C/c1cccs1: 68
CP(C)[C@H](C=O)/C=C/c1cccs1: 100

**C7H10S (±0.8 kJ/mol)**

C#CC/C=C/CSC: 0
C#CC/C=C\CSC: 5

**C11H14N6O2 (±1.2 kJ/mol)**

NC(=O)[C@]12CC[C@@H](C#Cc3nnno3)C[C@H]1NNC2: 0
NC(=O)[C@]12CC[C@H](C#Cc3nnno3)C[C@H]1NNC2: 9
NC(=O)[C@]12CC[C@@H](C#Cc3nnno3)C[C@@H]1NNC2: 11
NC(=O)[C@]12CC[C@H](C#Cc3nnno3)C[C@@H]1NNC2: 12

**C11H12O3 (±3 kJ/mol)**

Cc1ccc(C(=O)CCC(=O)O)cc1: 0
COC(=O)CC(=O)Cc1ccccc1: 68
COc1ccc(C(=O)CC(C)=O)cc1: 119
CC(=O)CC(=O)COc1ccccc1: 133
O=C(/C=C/[C@H](O)c1ccccc1)CO: 162
C=CCC(=O)[C@H](O)Oc1ccccc1: 179
O=C(Cc1ccccc1)[C@H](O)[C@H]1CO1: 210
COc1ccc(CC(=O)[C@H]2CO2)cc1: 256
C#CC[C@H](O)[C@@H](O)Oc1ccccc1: 269
C#CCC(O)(O)c1ccc(OC)cc1: 269
CC#CC(O)(O)COc1ccccc1: 274
C#C[C@H](O)[C@H](O)COc1ccccc1: 310

**C15H28N4O3SSi (±1.4 kJ/mol)**

C[Si](C)(C)[C@H]1CCCCN[C@H](OCNS(=O)(=O)c2ccnnc2)C1: 0
C[Si](C)(C)[C@H]1CCCCN[C@@H](OCNS(=O)(=O)c2ccnnc2)C1: 24

**C7H12NOP (±0.8 kJ/mol)**

C=CCC(=O)/N=C/P(C)C: 0
C=CCC(=O)/N=C\P(C)C: 6